# Electron affinities of radicals, calculated (gas phase, 298.15 K, ±2 kJ/mol)

| radical | anion | electron affinity (kJ/mol) |
| --- | --- | --- |
| CN(C)C1CC(=O)N([O])C1 | CN(C)C1CC(=O)N([O-])C1 | 159.1 |
| CN(C)C1[CH]C(=O)N(N(C)C)C1 | CN(C)C1[CH-]C(=O)N(N(C)C)C1 | 179.0 |
| CN(C)C1[CH]C(=O)N(Cc2ccccc2)C1 | CN(C)C1[CH-]C(=O)N(Cc2ccccc2)C1 | 181.0 |
| CN(C)C1[CH]C(=O)N(O)C1 | CN(C)C1[CH-]C(=O)N(O)C1 | 212.2 |
| CN(C)C1[CH]C(=O)N(F)C1 | CN(C)C1[CH-]C(=O)N(F)C1 | 228.6 |